Calculated geometry of O=C(O[C@H]1CC[C@H](F)C1)[C@@H]1CCCCCc2[nH]cnc21, C15H21FN2O2 (isolated molecules, Å, at the energy minimum)

41
O=C(O[C@H]1CC[C@H](F)C1)[C@@H]1CCCCCc2[nH]cnc21
C 2.591 0.423 2.800
C 2.391 -1.047 2.435
N 0.641 1.674 -0.852
C 1.444 1.100 3.543
C -3.009 -0.160 -2.180
C 1.432 -0.468 0.113
N -0.255 2.686 0.888
H -0.724 3.384 1.435
H -2.108 1.143 -3.707
C -0.986 -0.725 -3.391
H -0.827 -1.263 -4.323
H 3.355 -1.428 2.089
H 2.481 -0.322 -0.157
H -3.209 -2.276 -2.560
H 2.820 0.993 1.897
C 0.025 2.752 -0.439
H -0.579 1.798 3.297
O -0.509 -1.161 -1.040
C -2.664 -1.619 -1.881
H -0.123 -0.085 -3.220
O 1.467 -1.772 -1.920
C 1.356 -1.373 1.351
H 1.539 -2.400 1.026
C -2.274 0.092 -3.484
F -3.057 -0.414 -4.531
C -1.180 -1.686 -2.207
H -0.369 0.121 2.890
H -0.804 -2.687 -2.401
H 2.144 -1.616 3.335
H -2.868 -1.925 -0.858
H 3.480 0.492 3.431
H 1.301 0.621 4.514
H -4.073 0.044 -2.274
H -2.588 0.486 -1.408
C 0.210 1.475 1.360
H 1.735 2.134 3.743
C 0.830 -1.200 -1.071
C 0.768 0.868 0.263
H -0.243 3.600 -1.046
H 0.339 -1.358 1.738
C 0.099 1.099 2.802

Rotational constants (GHz): 0.646, 0.216, 0.188